## Reaction energies, calculated (isolated molecules, 298.15 K, ±0.7 kcal/mol)

reaction                                                                     type                                                ΔH (kcal/mol)  Gibbs energy of reaction (kcal/mol)
ethane (CC) + O=CNC1=CC(CCO)C1 ⇌ CC(=O)NC1=CC(CCO)C1 + methane (C)           reverse of the exchange of groups with methane      -8.7           -8.3
CC(=O)NC1CC(CCO)C1O ⇌ CC(=O)NC1=CC(CCO)C1 + water (O)                        reverse of the addition of water to the C=C bond    15.0           3.2
CC(=O)NC1CC(Oc2ccccc2)C1 ⇌ CC(=O)NC1=CC(Oc2ccccc2)C1 + hydrogen ([H][H])     reverse of the hydrogenation of the C=C bond        29.1           20.4
CC(=O)NC1(Br)CC(Oc2ccccc2)C1Br ⇌ CC(=O)NC1=CC(Oc2ccccc2)C1 + bromine (BrBr)  reverse of the addition of bromine to the C=C bond  29.9           17.7